**Proton affinities, computed (gas phase, 298.15 K, from a machine-learned potential, ±0.6 kcal/mol)**

N#CC1CC1(N)C#Cc1ncnn1C(F)F:

ion formed: atom | proton affinity (kcal/mol)
N#CC1CC1(N)C#Cc1[nH+]cnn1C(F)F: N | 220.5
N#CC1CC1(N)C#Cc1nc[nH+]n1C(F)F: N | 206.8
N#CC1CC1([NH3+])C#Cc1ncnn1C(F)F: N | 202.9
[NH+]#CC1CC1(N)C#Cc1ncnn1C(F)F: N | 196.0

C#CC=CCOC:

C#CC=CC[OH+]C: O | 199.2

CC(=O)c1nnc(NO)cc1N(C)C=NOC(N)=O:

CC(=O)c1n[nH+]c(NO)cc1N(C)C=NOC(N)=O: N | 228.7
CC(=O)c1[nH+]nc(NO)cc1N(C)C=NOC(N)=O: N | 227.2
CC(=O)c1nnc(NO)cc1N(C)C=[NH+]OC(N)=O: N | 224.8
CC(=O)c1nnc(NO)cc1N(C)C=NOC(N)=[OH+]: O | 221.6
CC(=O)c1nnc([NH2+]O)cc1N(C)C=NOC(N)=O: N | 213.3
CC(=O)c1nnc(NO)cc1N(C)C=N[OH+]C(N)=O: O | 194.9

CS(=O)(=O)c1ccnc(CO)c1:

CS(=O)(=O)c1cc[nH+]c(CO)c1: N | 220.4
CS(=O)(=[OH+])c1ccnc(CO)c1: O | 192.9